Conformers, computed (isolated molecules, atoms numbered as in the SMILES, hydrogens last, from a machine-learned potential, ±0.1 kcal/mol)

Cn1ncnc1[C@H](NCc1ccc2ccccc2c1)n1nccn1

| conformer | shape | energy above the lowest (kcal/mol) |
| --- | --- | --- |
| 1 | N5-C6-C7-N8 -19°; C6-C7-N8-C9 153°; C7-N8-C9-C10 78°; N8-C9-C10-C11 -144°; C6-C7-N20-N21 -127°; hydrogen bond N8-H···N5 2.19 Å | 0.00 |
| 2 | N5-C6-C7-N8 10°; C6-C7-N8-C9 71°; C7-N8-C9-C10 62°; N8-C9-C10-C11 56°; C6-C7-N20-N21 -118° | 0.76 |
| 3 | N5-C6-C7-N8 2°; C6-C7-N8-C9 82°; C7-N8-C9-C10 72°; N8-C9-C10-C11 -160°; C6-C7-N20-N21 -140° | 0.87 |
| 4 | N5-C6-C7-N8 -135°; C6-C7-N8-C9 166°; C7-N8-C9-C10 -64°; N8-C9-C10-C11 -79°; C6-C7-N20-N21 -124° | 1.29 |
| 5 | N5-C6-C7-N8 -132°; C6-C7-N8-C9 168°; C7-N8-C9-C10 87°; N8-C9-C10-C11 -150°; C6-C7-N20-N21 50° | 1.38 |

COc1ccc(C[C@H](CO)SC)cc1

| conformer | shape | energy above the lowest (kcal/mol) |
| --- | --- | --- |
| 1 | C1-O2-C3-C4 -179°; C5-C6-C7-C8 -79°; C6-C7-C8-C9 -62°; C7-C8-C9-O10 -61°; C8-C9-O10-H25 -49° | 0.00 |
| 2 | C1-O2-C3-C4 0°; C5-C6-C7-C8 106°; C6-C7-C8-C9 -64°; C7-C8-C9-O10 178°; C8-C9-O10-H25 45° | 0.87 |
| 3 | C1-O2-C3-C4 179°; C5-C6-C7-C8 68°; C6-C7-C8-C9 -173°; C7-C8-C9-O10 178°; C8-C9-O10-H25 44° | 1.27 |
| 4 | C1-O2-C3-C4 180°; C5-C6-C7-C8 102°; C6-C7-C8-C9 -68°; C7-C8-C9-O10 172°; C8-C9-O10-H25 52° | 1.35 |
| 5 | C1-O2-C3-C4 179°; C5-C6-C7-C8 -83°; C6-C7-C8-C9 70°; C7-C8-C9-O10 173°; C8-C9-O10-H25 35° | 1.48 |